Enthalpies of homolysis (calculated, isolated molecules, 298.15 K, some bonds left out, from a machine-learned potential, ±2 kJ/mol)

CON1CCN(C(N)=O)CC1:

bond  radicals formed                              enthalpy of homolysis (kJ/mol)
N-H   CON1CCN(C([NH])=O)CC1 + hydrogen atom, [H]   445
C-H   [CH2]ON1CCN(C(N)=O)CC1 + hydrogen atom, [H]  404
C-H   CON1[CH]CN(C(N)=O)CC1 + hydrogen atom, [H]   401
C-N   CON1CCN([C]=O)CC1 + amino radical, [NH2]     395
C-H   CON1C[CH]N(C(N)=O)CC1 + hydrogen atom, [H]   386
C-N   CON1CC[N]CC1 + N[C]=O                        371
N-O   methoxy radical, C[O] + NC(=O)N1CC[N]CC1     229
C-O   methyl radical, [CH3] + NC(=O)N1CCN([O])CC1  229

CON1CCN(C=O)CC1:

bond  radicals formed                           enthalpy of homolysis (kJ/mol)
C-H   [CH2]ON1CCN(C=O)CC1 + hydrogen atom, [H]  405
C-H   CON1[CH]CN(C=O)CC1 + hydrogen atom, [H]   402
C-H   CON1CCN([C]=O)CC1 + hydrogen atom, [H]    395
C-H   CON1C[CH]N(C=O)CC1 + hydrogen atom, [H]   395
C-N   CON1CC[N]CC1 + formyl radical, [CH]=O     394
N-O   methoxy radical, C[O] + O=CN1CC[N]CC1     233
C-O   methyl radical, [CH3] + [O]N1CCN(C=O)CC1  231

CON1CCN(CN)CC1:

bond  radicals formed                           enthalpy of homolysis (kJ/mol)
N-H   CON1CCN(C[NH])CC1 + hydrogen atom, [H]    421
C-H   [CH2]ON1CCN(CN)CC1 + hydrogen atom, [H]   405
C-H   CON1[CH]CN(CN)CC1 + hydrogen atom, [H]    402
C-H   CON1C[CH]N(CN)CC1 + hydrogen atom, [H]    390
C-H   CON1CCN([CH]N)CC1 + hydrogen atom, [H]    386
C-N   [CH2]N1CCN(OC)CC1 + amino radical, [NH2]  338
C-N   CON1CC[N]CC1 + [CH2]N                     320
N-O   methoxy radical, C[O] + NCN1CC[N]CC1      233
C-O   methyl radical, [CH3] + NCN1CCN([O])CC1   228

CON1CCN(CO)CC1:

bond  radicals formed                             enthalpy of homolysis (kJ/mol)
O-H   CON1CCN(C[O])CC1 + hydrogen atom, [H]       440
C-H   [CH2]ON1CCN(CO)CC1 + hydrogen atom, [H]     404
C-H   CON1[CH]CN(CO)CC1 + hydrogen atom, [H]      403
C-H   CON1C[CH]N(CO)CC1 + hydrogen atom, [H]      399
C-H   CON1CCN([CH]O)CC1 + hydrogen atom, [H]      398
C-O   [CH2]N1CCN(OC)CC1 + hydroxyl radical, [OH]  379
C-N   CON1CC[N]CC1 + [CH2]O                       344
N-O   methoxy radical, C[O] + OCN1CC[N]CC1        234
C-O   methyl radical, [CH3] + [O]N1CCN(CO)CC1     228

CON1CCN(Cl)CC1:

bond  radicals formed                          enthalpy of homolysis (kJ/mol)
C-H   [CH2]ON1CCN(Cl)CC1 + hydrogen atom, [H]  402
C-H   CON1[CH]CN(Cl)CC1 + hydrogen atom, [H]   400
Cl-N  CON1CC[N]CC1 + chlorine atom, [Cl]       242
N-O   methoxy radical, C[O] + ClN1CC[N]CC1     230
C-O   methyl radical, [CH3] + [O]N1CCN(Cl)CC1  229

CON1CCN(N(C)C)CC1:

bond  radicals formed                             enthalpy of homolysis (kJ/mol)
C-H   CON1[CH]CN(N(C)C)CC1 + hydrogen atom, [H]   404
C-H   [CH2]ON1CCN(N(C)C)CC1 + hydrogen atom, [H]  403
C-H   CON1C[CH]N(N(C)C)CC1 + hydrogen atom, [H]   389
C-H   [CH2]N(C)N1CCN(OC)CC1 + hydrogen atom, [H]  388
C-N   C[N]N1CCN(OC)CC1 + methyl radical, [CH3]    267
N-N   CON1CC[N]CC1 + C[N]C                        240
N-O   methoxy radical, C[O] + CN(C)N1CC[N]CC1     233
C-O   methyl radical, [CH3] + CN(C)N1CCN([O])CC1  227

CON1CCN(NC(C)=O)CC1:

bond  radicals formed                               enthalpy of homolysis (kJ/mol)
C-H   [CH2]C(=O)NN1CCN(OC)CC1 + hydrogen atom, [H]  411
C-H   [CH2]ON1CCN(NC(C)=O)CC1 + hydrogen atom, [H]  405
C-H   CON1[CH]CN(NC(C)=O)CC1 + hydrogen atom, [H]   402
C-H   CON1C[CH]N(NC(C)=O)CC1 + hydrogen atom, [H]   397
C-C   CON1CCN(N[C]=O)CC1 + methyl radical, [CH3]    367
N-H   CON1CCN([N]C(C)=O)CC1 + hydrogen atom, [H]    355
C-N   CON1CCN([NH])CC1 + acetyl radical, C[C]=O     319
N-N   CON1CC[N]CC1 + CC([NH])=O                     300
N-O   methoxy radical, C[O] + CC(=O)NN1CC[N]CC1     234
C-O   methyl radical, [CH3] + CC(=O)NN1CCN([O])CC1  232

CON1CCN(OC)CC1:

bond  radicals formed                          enthalpy of homolysis (kJ/mol)
C-H   [CH2]ON1CCN(OC)CC1 + hydrogen atom, [H]  404
C-H   CON1[CH]CN(OC)CC1 + hydrogen atom, [H]   402
N-O   methoxy radical, C[O] + CON1CC[N]CC1     230
C-O   methyl radical, [CH3] + CON1CCN([O])CC1  228